Electron affinities of radicals, computed (isolated molecules, 298.15 K, from a machine-learned potential, ±2 kJ/mol)

radical	anion	electron affinity (kJ/mol)
CC(=O)O[CH]C(=O)N(C)CCc1ccccc1	CC(=O)O[CH-]C(=O)N(C)CCc1ccccc1	162.9
C=CCOCC=C[CH]C(C)=O	C=CCOCC=C[CH-]C(C)=O	197.8
[CH2]C(=O)CC=CCOCC=C	C=CCOCC=CCC([CH2-])=O	212.9
[CH2]C(=O)OCC(=O)N(C)CCc1ccccc1	[CH2-]C(=O)OCC(=O)N(C)CCc1ccccc1	222.0